Enthalpies of homolysis (computed, gas phase, 298.15 K, machine-learned potential, ±0.02 eV):

O=C1OCC1[SiH3]:

| bond | radicals formed | enthalpy of homolysis (eV) |
| --- | --- | --- |
| C-Si | O=C1[CH]CO1 + [SiH3] | 3.732 |
| C-H | O=C1O[CH]C1[SiH3] + hydrogen atom, [H] | 4.357 |
| C-H | O=C1OC[C]1[SiH3] + hydrogen atom, [H] | 4.196 |
| Si-H | O=C1OCC1[SiH2] + hydrogen atom, [H] | 4.008 |

O=C1OCC1c1ccc(C(F)(F)F)cc1:

| bond | radicals formed | enthalpy of homolysis (eV) |
| --- | --- | --- |
| C-C | O=C1[CH]CO1 + FC(F)(F)c1cc[c]cc1 | 4.425 |
| C-C | O=C1OCC1c1cc[c]cc1 + F[C](F)F | 4.784 |
| C-F | O=C1OCC1c1ccc([C](F)F)cc1 + fluorine atom, [F] | 5.160 |
| C-H | O=C1O[CH]C1c1ccc(C(F)(F)F)cc1 + hydrogen atom, [H] | 4.401 |
| C-H | O=C1OC[C]1c1ccc(C(F)(F)F)cc1 + hydrogen atom, [H] | 3.722 |
| C-H | O=C1OCC1c1[c]cc(C(F)(F)F)cc1 + hydrogen atom, [H] | 4.918 |
| C-H | O=C1OCC1c1c[c]c(C(F)(F)F)cc1 + hydrogen atom, [H] | 4.953 |